**Bond lengths and angles of N#Cc1ccc(/C=[O+]\[O-])cc1 (calculated, gas phase, atoms numbered as in the SMILES, hydrogens last)**

bond: length (Å)
N1#C2: 1.158
C2-C3: 1.434
C3:C4: 1.395
C4:C5: 1.387
C5:C6: 1.405
C6-C7: 1.436
C7=O8: 1.279
O8-O9: 1.349
C6:C10: 1.408
C10:C11: 1.379
C11:C3: 1.400
C4-H12: 1.080
C5-H13: 1.076
C7-H14: 1.082
C10-H15: 1.082
C11-H16: 1.080

angle: value (degrees)
N1-C2-C3: 179.9
C2-C3-C4: 119.9
C2-C3-C11: 119.6
C4-C3-C11: 120.5
C3-C4-C5: 120.4
C4-C5-C6: 119.5
C5-C6-C7: 125.3
C5-C6-C10: 119.5
C7-C6-C10: 115.2
C6-C7-O8: 129.1
C7-O8-O9: 119.9
C6-C10-C11: 120.8
C10-C11-C3: 119.3